## Conformers, calculated (isolated molecules, atoms numbered as in the SMILES, hydrogens last, from a machine-learned potential, ±0.1 kcal/mol)

### C=C(CO/C=C/CC#N)C(F)(F)F

| conformer | shape | energy above the lowest (kcal/mol) |
| --- | --- | --- |
| 1 | C1-C2-C3-O4 11°; C2-C3-O4-C5 80°; C3-O4-C5-C6 -4°; C5-C6-C7-C8 2°; C1-C2-C10-F11 128° | 0.00 |
| 2 | C1-C2-C3-O4 -1°; C2-C3-O4-C5 180°; C3-O4-C5-C6 1°; C5-C6-C7-C8 120°; C1-C2-C10-F11 -121° | 0.18 |
| 3 | C1-C2-C3-O4 -11°; C2-C3-O4-C5 -79°; C3-O4-C5-C6 4°; C5-C6-C7-C8 -117°; C1-C2-C10-F11 -6° | 0.35 |
| 4 | C1-C2-C3-O4 -12°; C2-C3-O4-C5 -80°; C3-O4-C5-C6 5°; C5-C6-C7-C8 119°; C1-C2-C10-F11 -127° | 0.56 |
| 5 | C1-C2-C3-O4 112°; C2-C3-O4-C5 178°; C3-O4-C5-C6 0°; C5-C6-C7-C8 -121°; C1-C2-C10-F11 8° | 1.23 |

### C=C(CO/C=C\CC#N)C(F)(F)F

| conformer | shape | energy above the lowest (kcal/mol) |
| --- | --- | --- |
| 1 | C1-C2-C3-O4 -12°; C2-C3-O4-C5 -77°; C3-O4-C5-C6 169°; C5-C6-C7-C8 -73°; C1-C2-C10-F11 -126° | 0.00 |
| 2 | C1-C2-C3-O4 -122°; C2-C3-O4-C5 70°; C3-O4-C5-C6 -152°; C5-C6-C7-C8 -121°; C1-C2-C10-F11 -11° | 1.36 |
| 3 | C1-C2-C3-O4 118°; C2-C3-O4-C5 -71°; C3-O4-C5-C6 150°; C5-C6-C7-C8 -135°; C1-C2-C10-F11 -109° | 1.38 |

### CO[C@H]([SiH3])c1ccccc1

| conformer | shape | energy above the lowest (kcal/mol) |
| --- | --- | --- |
| 1 | C1-O2-C3-Si4 -169°; O2-C3-C5-C6 37° | 0.00 |
| 2 | C1-O2-C3-Si4 71°; O2-C3-C5-C6 101° | 4.32 |